Calculated enthalpies of isomers of C12H18N4O3 (gas phase, 298.15 K, ±1.2 kJ/mol)

isomer: ΔH relative to the lowest isomer listed (kJ/mol)
- CO[C@H]1CO[C@H](NC(=O)Nc2ccncn2)[C@@H](C)C1: 5.8
- CO[C@H]1CO[C@@H](NC(=O)Nc2ccncn2)[C@H](C)C1: 5.0
- CO[C@H]1CO[C@H](NC(=O)Nc2ccncn2)[C@H](C)C1: 5.0
- CO[C@H]1CO[C@@H](NC(=O)Nc2ccncn2)[C@@H](C)C1: 0.0